Calculated conformers of CP(C)CC(=O)/C=C(\O)Br (isolated molecules, atoms numbered as in the SMILES, hydrogens last, machine-learned potential, ±0.1 kcal/mol)

conformer: shape | energy above the lowest (kcal/mol)
- 1: C1-P2-C4-C5 43°; P2-C4-C5-O6 81°; C4-C5-C7-C8 178°; C7-C8-O9-H20 0°; hydrogen bond O9-H···O6 1.56 Å | 0.00
- 2: C1-P2-C4-C5 172°; P2-C4-C5-O6 -102°; C4-C5-C7-C8 -178°; C7-C8-O9-H20 1°; hydrogen bond O9-H···O6 1.57 Å | 0.56
- 3: C1-P2-C4-C5 -66°; P2-C4-C5-O6 103°; C4-C5-C7-C8 178°; C7-C8-O9-H20 0°; hydrogen bond O9-H···O6 1.57 Å | 0.57
- 4: C1-P2-C4-C5 52°; P2-C4-C5-O6 0°; C4-C5-C7-C8 180°; C7-C8-O9-H20 0°; hydrogen bond O9-H···O6 1.59 Å | 3.48